Computed tautomeric equilibria (isolated molecules, 298.15 K, ±2 kJ/mol):

tautomer A: tautomer B, ΔH (A to B) (kJ/mol), ΔG (A to B) (kJ/mol)
CNC(=CC=O)C1=CCC(=N)C=C1: CN=C(CC=O)c1ccc(N)cc1, -78, -79
CN=C(CC=O)C1=CCC(=N)C=C1: CN=C(CC=O)c1ccc(N)cc1, -111, -109
CNC(CC=O)=C1C=CC(=N)C=C1: CN=C(CC=O)c1ccc(N)cc1, -82, -82
CNC(C=CO)=C1C=CC(=N)C=C1: CN=C(CC=O)c1ccc(N)cc1, -83, -88
CN=C(CC=C(O)O)C(=O)O: CN=C(CCC(=O)O)C(=O)O, -106, -103
CN=C(CC=C(O)O)C(C)C: CN=C(CCC(=O)O)C(C)C, -86, -85
CN=C(CC=C(C)O)C(C)(C)C: CN=C(CCC(C)=O)C(C)(C)C, -44, -46
C=C(O)CCC(=NC)C(C)(C)C: CN=C(CCC(C)=O)C(C)(C)C, -49, -53
C=C(O)N=C(CCCO)NC: CN=C(CCCO)NC(C)=O, -82, -85
CNC(CCCO)=NC(C)=O: CN=C(CCCO)NC(C)=O, 9, 9
C=C(O)NC(CCCO)=NC: CN=C(CCCO)NC(C)=O, -84, -83
CN=C(CCCO)N=C(C)O: CN=C(CCCO)NC(C)=O, -17, -20
CNC(=CC(=O)OC)CF: CN=C(CF)CC(=O)OC, 27, 25
CN=C(C=C(O)OC)CF: CN=C(CF)CC(=O)OC, -40, -45